Bond lengths and angles, calculated (gas phase, atoms numbered as in the SMILES, hydrogens last)

C[C@@]12CCO[C@@H]1C[C@H](Cc1ccccc1)S[C@H]2[N+](=O)[O-]

bond: length (Å)
C1-C2: 1.531
C2-C3: 1.536
C3-C4: 1.537
C4-O5: 1.431
O5-C6: 1.423
C6-C7: 1.525
C7-C8: 1.517
C8-C9: 1.532
C9-C10: 1.505
C10:C11: 1.396
C11:C12: 1.389
C12:C13: 1.392
C13:C14: 1.390
C14:C15: 1.392
C8-S16: 1.818
S16-C17: 1.793
C17-N18: 1.514
N18=O19: 1.219
N18-O20: 1.223
C6-C2: 1.537
C15:C10: 1.393
C17-C2: 1.530

angle: value (degrees)
C1-C2-C3: 109.2
C1-C2-C6: 109.7
C1-C2-C17: 109.7
C3-C2-C6: 100.6
C3-C2-C17: 110.8
C6-C2-C17: 116.4
C2-C3-C4: 102.8
C3-C4-O5: 107.0
C4-O5-C6: 108.1
O5-C6-C7: 109.3
O5-C6-C2: 102.8
C7-C6-C2: 115.5
C6-C7-C8: 114.6
C7-C8-C9: 112.7

C[C@@]12CCO[C@H]1C[C@@H](Cc1ccccc1)S[C@H]2[N+](=O)[O-]

bond: length (Å)
C1-C2: 1.526
C2-C3: 1.534
C3-C4: 1.541
C4-O5: 1.437
O5-C6: 1.410
C6-C7: 1.506
C7-C8: 1.526
C8-C9: 1.533
C9-C10: 1.505
C10:C11: 1.393
C11:C12: 1.391
C12:C13: 1.390
C13:C14: 1.391
C14:C15: 1.389
C8-S16: 1.828
S16-C17: 1.816
C17-N18: 1.506
N18=O19: 1.222
N18-O20: 1.218
C6-C2: 1.535
C15:C10: 1.396
C17-C2: 1.525

angle: value (degrees)
C1-C2-C3: 110.0
C1-C2-C6: 112.9
C1-C2-C17: 112.4
C3-C2-C6: 98.1
C3-C2-C17: 115.8
C6-C2-C17: 106.8
C2-C3-C4: 102.0
C3-C4-O5: 107.0
C4-O5-C6: 106.7
O5-C6-C7: 113.2
O5-C6-C2: 104.1
C7-C6-C2: 115.5
C6-C7-C8: 108.8
C7-C8-C9: 112.8

C[C@@]12CCO[C@@H]1C[C@H](S(C)(=O)=O)[C@H](Cl)[C@@H]2N

bond: length (Å)
C1-C2: 1.530
C2-C3: 1.537
C3-C4: 1.529
C4-O5: 1.434
O5-C6: 1.418
C6-C7: 1.526
C7-C8: 1.518
C8-S9: 1.795
S9-C10: 1.764
S9=O11: 1.435
S9=O12: 1.435
C8-C13: 1.518
C13-Cl14: 1.802
C13-C15: 1.541
C15-N16: 1.452
C6-C2: 1.537
C15-C2: 1.541

angle: value (degrees)
C1-C2-C3: 109.1
C1-C2-C6: 108.8
C1-C2-C15: 108.1
C3-C2-C6: 100.4
C3-C2-C15: 115.6
C6-C2-C15: 114.5
C2-C3-C4: 102.5
C3-C4-O5: 107.0
C4-O5-C6: 109.6
O5-C6-C7: 110.4
O5-C6-C2: 105.2
C7-C6-C2: 114.2
C6-C7-C8: 108.6
C7-C8-S9: 114.7

C[C@@]12CCO[C@H]1C[C@@H](S(C)(=O)=O)[C@@H](Cl)[C@@H]2N

bond: length (Å)
C1-C2: 1.533
C2-C3: 1.536
C3-C4: 1.550
C4-O5: 1.436
O5-C6: 1.412
C6-C7: 1.510
C7-C8: 1.530
C8-S9: 1.792
S9-C10: 1.765
S9=O11: 1.435
S9=O12: 1.435
C8-C13: 1.526
C13-Cl14: 1.797
C13-C15: 1.549
C15-N16: 1.464
C6-C2: 1.529
C15-C2: 1.540

angle: value (degrees)
C1-C2-C3: 106.7
C1-C2-C6: 111.9
C1-C2-C15: 111.5
C3-C2-C6: 97.8
C3-C2-C15: 118.1
C6-C2-C15: 110.2
C2-C3-C4: 101.7
C3-C4-O5: 107.3
C4-O5-C6: 105.4
O5-C6-C7: 115.1
O5-C6-C2: 104.1
C7-C6-C2: 113.5
C6-C7-C8: 104.0
C7-C8-S9: 114.1

C[C@@]12CCO[C@H]1C[C@@H](S(C)(=O)=O)[C@@H](Cl)[C@H]2N

bond: length (Å)
C1-C2: 1.531
C2-C3: 1.532
C3-C4: 1.548
C4-O5: 1.441
O5-C6: 1.408
C6-C7: 1.510
C7-C8: 1.532
C8-S9: 1.796
S9-C10: 1.765
S9=O11: 1.435
S9=O12: 1.434
C8-C13: 1.528
C13-Cl14: 1.801
C13-C15: 1.554
C15-N16: 1.449
C6-C2: 1.527
C15-C2: 1.530

angle: value (degrees)
C1-C2-C3: 107.6
C1-C2-C6: 112.1
C1-C2-C15: 114.4
C3-C2-C6: 97.8
C3-C2-C15: 115.7
C6-C2-C15: 108.3
C2-C3-C4: 102.0
C3-C4-O5: 107.2
C4-O5-C6: 105.1
O5-C6-C7: 115.8
O5-C6-C2: 104.5
C7-C6-C2: 113.7
C6-C7-C8: 104.2
C7-C8-S9: 114.0

C[C@@]12CCOC[C@@H]1CC[C@@](Br)(Oc1cnno1)[C@H]2C#N

bond: length (Å)
C1-C2: 1.535
C2-C3: 1.539
C3-C4: 1.523
C4-O5: 1.416
O5-C6: 1.414
C6-C7: 1.526
C7-C8: 1.527
C8-C9: 1.518
C9-C10: 1.513
C10-Br11: 1.963
C10-O12: 1.424
O12-C13: 1.332
C13:C14: 1.360
C14:N15: 1.368
N15:N16: 1.243
N16:O17: 1.495
C10-C18: 1.553
C18-C19: 1.473
C19#N20: 1.156
C7-C2: 1.542
O17:C13: 1.317
C18-C2: 1.566

angle: value (degrees)
C1-C2-C3: 108.3
C1-C2-C7: 110.8
C1-C2-C18: 106.7
C3-C2-C7: 109.3
C3-C2-C18: 111.0
C7-C2-C18: 110.7
C2-C3-C4: 111.7
C3-C4-O5: 111.2
C4-O5-C6: 110.7
O5-C6-C7: 111.7
C6-C7-C8: 110.1
C6-C7-C2: 110.1
C8-C7-C2: 112.2
C7-C8-C9: 111.7